Molecules relaxed and distorted, calculated positions (Å). Atoms in the order of the SMILES, hydrogens last

# CC(=O)NCC(=O)[C@H](O)B(O)O

Relaxed:
C1: at (-1.682, -1.449, 2.886)
C2: at (-0.703, -1.307, 1.752)
O3: at (0.482, -1.102, 1.925)
N4: at (-1.233, -1.434, 0.492)
C5: at (-0.417, -1.032, -0.618)
C6: at (-0.310, 0.478, -0.741)
O7: at (-0.997, 1.224, -0.073)
C8: at (0.702, 1.049, -1.698)
O9: at (1.399, 0.067, -2.464)
B10: at (1.778, 1.948, -0.903)
O11: at (3.077, 1.867, -1.261)
O12: at (1.395, 2.803, 0.065)
H13: at (-1.943, -0.452, 3.240)
H14: at (-1.198, -1.982, 3.699)
H15: at (-2.591, -1.969, 2.590)
H16: at (-2.227, -1.313, 0.408)
H17: at (0.585, -1.440, -0.498)
H18: at (-0.819, -1.437, -1.548)
H19: at (0.160, 1.745, -2.347)
H20: at (0.888, -0.159, -3.241)
H21: at (3.194, 1.194, -1.937)
H22: at (0.459, 2.704, 0.272)

430 meV higher:
C1: at (-1.667, -1.458, 2.880)
C2: at (-0.685, -1.320, 1.747)
O3: at (0.527, -1.063, 1.930)
N4: at (-1.245, -1.423, 0.452)
C5: at (-0.393, -1.040, -0.627)
C6: at (-0.276, 0.484, -0.744)
O7: at (-1.031, 1.190, -0.075)
C8: at (0.713, 1.025, -1.707)
O9: at (1.395, 0.059, -2.494)
B10: at (1.776, 1.931, -0.926)
O11: at (3.073, 1.878, -1.264)
O12: at (1.354, 2.811, 0.064)
H13: at (-1.942, -0.443, 3.254)
H14: at (-1.193, -1.958, 3.688)
H15: at (-2.560, -1.942, 2.569)
H16: at (-2.191, -1.340, 0.403)
H17: at (0.593, -1.466, -0.523)
H18: at (-0.800, -1.423, -1.547)
H19: at (0.162, 1.764, -2.345)
H20: at (0.909, -0.192, -3.242)
H21: at (3.199, 1.182, -1.925)
H22: at (0.467, 2.711, 0.286)

# C=C(C)C(=O)CCC

5075 meV higher:
C1: at (1.353, -0.257, 2.068)
C2: at (0.957, 0.680, 1.467)
C3: at (1.127, 2.141, 2.032)
C4: at (0.051, 0.787, 0.180)
O5: at (-0.243, 1.883, -0.332)
C6: at (-0.190, -0.615, -0.327)
C7: at (-0.946, -0.385, -1.758)
C8: at (-1.551, -1.691, -2.300)
H9: at (1.083, -1.178, 1.462)
H10: at (1.898, -0.323, 2.880)
H11: at (1.836, 2.252, 2.750)
H12: at (1.716, 2.770, 1.063)
H13: at (0.216, 2.764, 2.136)
H14: at (0.633, -1.103, -0.551)
H15: at (-0.784, -1.115, 0.329)
H16: at (-2.038, 0.061, -1.499)
H17: at (-0.580, 0.099, -2.524)
H18: at (-0.455, -2.230, -2.571)
H19: at (-1.994, -2.474, -1.492)
H20: at (-1.950, -1.681, -3.225)

Relaxed:
C1: at (1.333, -0.289, 2.024)
C2: at (0.887, 0.823, 1.430)
C3: at (1.162, 2.198, 1.957)
C4: at (0.073, 0.764, 0.179)
O5: at (-0.311, 1.800, -0.331)
C6: at (-0.263, -0.579, -0.436)
C7: at (-1.086, -0.460, -1.707)
C8: at (-1.401, -1.823, -2.303)
H9: at (1.125, -1.272, 1.628)
H10: at (1.921, -0.237, 2.929)
H11: at (1.753, 2.149, 2.868)
H12: at (1.695, 2.790, 1.215)
H13: at (0.230, 2.723, 2.161)
H14: at (0.671, -1.112, -0.635)
H15: at (-0.795, -1.176, 0.308)
H16: at (-2.007, 0.081, -1.487)
H17: at (-0.544, 0.152, -2.428)
H18: at (-0.487, -2.367, -2.547)
H19: at (-1.973, -2.435, -1.605)
H20: at (-1.985, -1.728, -3.218)

# CC(C)C[C@H](CO)[S@](C)=O

Relaxed:
C1: at (-1.480, -2.271, 1.322)
C2: at (-0.966, -1.431, 0.158)
C3: at (-2.113, -0.679, -0.506)
C4: at (0.129, -0.488, 0.664)
C5: at (0.729, 0.437, -0.390)
C6: at (1.519, -0.300, -1.472)
O7: at (1.795, 0.512, -2.583)
S8: at (1.893, 1.571, 0.437)
C9: at (0.697, 2.802, 0.956)
O10: at (2.710, 2.224, -0.630)
H11: at (-0.669, -2.811, 1.811)
H12: at (-2.217, -2.998, 0.983)
H13: at (-1.957, -1.633, 2.069)
H14: at (-0.528, -2.110, -0.578)
H15: at (-2.911, -1.367, -0.782)
H16: at (-1.797, -0.160, -1.410)
H17: at (-2.534, 0.060, 0.180)
H18: at (-0.297, 0.109, 1.478)
H19: at (0.933, -1.081, 1.109)
H20: at (-0.027, 1.054, -0.879)
H21: at (2.437, -0.714, -1.033)
H22: at (0.924, -1.137, -1.833)
H23: at (2.296, 1.268, -2.244)
H24: at (0.227, 3.217, 0.065)
H25: at (-0.039, 2.348, 1.617)
H26: at (1.247, 3.574, 1.487)

9860 meV higher:
C1: at (-1.356, -2.124, 1.417)
C2: at (-0.986, -1.269, 0.194)
C3: at (-2.231, -0.725, -0.242)
C4: at (0.267, -0.483, 0.779)
C5: at (0.785, 0.394, -0.415)
C6: at (1.426, -0.410, -1.361)
O7: at (1.833, 0.571, -2.695)
S8: at (1.845, 1.493, 0.270)
C9: at (0.895, 2.764, 0.973)
O10: at (2.562, 2.214, -0.631)
H11: at (-0.531, -3.019, 1.782)
H12: at (-2.276, -2.878, 1.072)
H13: at (-2.211, -1.745, 2.090)
H14: at (-0.482, -2.164, -0.742)
H15: at (-2.964, -1.408, -0.949)
H16: at (-1.802, -0.127, -1.399)
H17: at (-2.519, 0.116, 0.110)
H18: at (-0.270, -0.063, 1.376)
H19: at (0.962, -1.189, 1.098)
H20: at (-0.040, 0.968, -0.753)
H21: at (2.504, -0.747, -1.035)
H22: at (0.887, -1.232, -1.919)
H23: at (2.144, 1.216, -2.245)
H24: at (0.185, 3.324, 0.098)
H25: at (0.054, 2.438, 1.546)
H26: at (1.281, 3.647, 1.297)